Conformers, computed (isolated molecules, atoms numbered as in the SMILES, hydrogens last, ±0.004 eV):

**C#CCN[C@@H](C(=O)O)c1ccc(C#N)cc1**

conformer: shape, energy above the lowest (eV)
1: C2-C3-N4-C5 -58°; C3-N4-C5-C6 160°; N4-C5-C6-O7 -10°; C5-C6-O8-H22 178°; N4-C5-C9-C10 136°, 0.000
2: C2-C3-N4-C5 56°; C3-N4-C5-C6 69°; N4-C5-C6-O7 14°; C5-C6-O8-H22 -178°; N4-C5-C9-C10 -49°, 0.065
3: C2-C3-N4-C5 62°; C3-N4-C5-C6 88°; N4-C5-C6-O7 -163°; C5-C6-O8-H22 -4°; N4-C5-C9-C10 108°; hydrogen bond O8-H···N4 1.92 Å, 0.074
4: C2-C3-N4-C5 65°; C3-N4-C5-C6 63°; N4-C5-C6-O7 25°; C5-C6-O8-H22 -177°; N4-C5-C9-C10 102°, 0.078
5: C2-C3-N4-C5 -54°; C3-N4-C5-C6 87°; N4-C5-C6-O7 31°; C5-C6-O8-H22 -176°; N4-C5-C9-C10 117°, 0.101

**NCCC(=O)OP(=O)(O)O**

1: H11-N1-C2-C3 176°; N1-C2-C3-C4 -75°; C2-C3-C4-O5 -74°; C3-C4-O6-P7 -38°; C4-O6-P7-O8 64°; hydrogen bond O9-H···N1 1.73 Å, 0.000
2: H11-N1-C2-C3 -77°; N1-C2-C3-C4 65°; C2-C3-C4-O5 3°; C3-C4-O6-P7 -172°; C4-O6-P7-O8 -168°; hydrogen bond O10-H···O5 1.90 Å, 0.051
3: H11-N1-C2-C3 -74°; N1-C2-C3-C4 67°; C2-C3-C4-O5 4°; C3-C4-O6-P7 170°; C4-O6-P7-O8 -78°; hydrogen bond O9-H···O5 2.02 Å, 0.051
4: H11-N1-C2-C3 -89°; N1-C2-C3-C4 53°; C2-C3-C4-O5 68°; C3-C4-O6-P7 8°; C4-O6-P7-O8 -58°; hydrogen bond O10-H···N1 1.72 Å, 0.059
5: H11-N1-C2-C3 61°; N1-C2-C3-C4 -65°; C2-C3-C4-O5 -3°; C3-C4-O6-P7 -172°; C4-O6-P7-O8 -167°; hydrogen bond O9-H···O5 1.88 Å, 0.080

18
NCCC(=O)OP(=O)(O)O conformer 1, 0.000 eV
N -0.8088 1.2116 1.0300
C 0.6507 1.2764 1.2133
C 1.3849 0.5580 0.0841
C 1.3003 -0.9462 0.2226
O 1.9171 -1.5601 1.0386
O 0.5100 -1.6356 -0.6694
P -0.9066 -1.1312 -1.2409
O -0.8196 0.0786 -2.0531
O -1.8235 -1.0783 0.0119
O -1.3894 -2.4225 -1.9856
H -1.2728 1.6395 1.8211
H -1.0683 1.7507 0.2100
H 0.8982 0.8045 2.1627
H 1.0045 2.3083 1.2505
H 1.0157 0.8861 -0.8850
H 2.4443 0.7952 0.1639
H -1.5576 -0.2785 0.5529
H -1.4792 -2.2563 -2.9275

18
NCCC(=O)OP(=O)(O)O conformer 2, 0.051 eV
N -0.8987 -2.0850 -1.7029
C 0.3893 -1.4181 -1.8604
C 0.2915 0.0240 -1.4006
C 0.0189 0.1475 0.0655
O -0.0674 -0.7709 0.8453
O -0.1305 1.4436 0.4361
P -0.2597 1.9274 1.9860
O -0.6898 3.3032 2.0662
O 1.1852 1.6286 2.5535
O -1.1750 0.8633 2.6580
H -1.0475 -2.3097 -0.7283
H -0.9062 -2.9587 -2.2099
H 0.6439 -1.4145 -2.9191
H 1.2081 -1.9120 -1.3277
H 1.2124 0.5744 -1.6021
H -0.5117 0.5422 -1.9254
H 1.6687 2.4454 2.7049
H -0.9314 -0.0308 2.3608

18
NCCC(=O)OP(=O)(O)O conformer 3, 0.051 eV
N 2.7068 0.4958 -0.7303
C 2.3370 0.2017 0.6492
C 0.9150 0.6590 0.9121
C -0.0927 -0.1302 0.1364
O 0.1461 -1.0782 -0.5712
O -1.3544 0.3273 0.3373
P -2.5837 -0.2265 -0.5785
O -2.6189 0.3840 -1.8920
O -2.4878 -1.7823 -0.4589
O -3.7997 0.0794 0.3618
H 2.2450 -0.1533 -1.3534
H 3.7008 0.3748 -0.8629
H 2.4302 -0.8561 0.9158
H 2.9983 0.7643 1.3065
H 0.6489 0.5668 1.9669
H 0.7913 1.7071 0.6391
H -1.6067 -2.0709 -0.7414
H -4.3756 0.7374 -0.0365

18
NCCC(=O)OP(=O)(O)O conformer 4, 0.059 eV
N -0.1110 1.4752 -1.0094
C -0.8254 1.6951 0.2651
C -0.7586 0.4479 1.1435
C 0.6827 0.0209 1.2988
O 1.4911 0.6616 1.9044
O 1.0910 -1.1227 0.6679
P 0.2468 -2.0113 -0.3999
O -1.0166 -2.5041 0.1109
O 1.2717 -3.1503 -0.7229
O 0.2411 -1.1233 -1.6813
H 0.8629 1.7348 -0.8981
H -0.4811 2.0837 -1.7274
H -0.4145 2.5473 0.8056
H -1.8683 1.9062 0.0410
H -1.1233 0.6927 2.1395
H -1.3712 -0.3532 0.7390
H 2.0654 -2.8401 -1.1662
H 0.0173 -0.1603 -1.5104